Electron affinities of radicals (calculated, gas phase, 298.15 K, ±2 kJ/mol)

| radical | anion | electron affinity (kJ/mol) |
| --- | --- | --- |
| N#Cc1ccc([N]C(=S)NS)cc1 | N#Cc1ccc([N-]C(=S)NS)cc1 | 344 |
| N#Cc1ccc(NC(=S)[N]S)cc1 | N#Cc1ccc(NC(=S)[N-]S)cc1 | 320 |
| N#Cc1ccc(NC(=S)N[S])cc1 | N#Cc1ccc(NC(=S)N[S-])cc1 | 296 |